Isomers, calculated (isolated molecules, 298.15 K, from a machine-learned potential, ±0.011 eV):

**C12H18N2O**

isomer: relative enthalpy (eV)
C/N=C(\Cc1ccc(OC)cc1)N(C)C: 0.000
C/N=C(/Cc1ccc(OC)cc1)N(C)C: 0.182

**C3H3N3OS**

O/N=C\c1cnns1: 0.000
O/N=C/c1cnns1: 0.042

**C14H14F3NO3S**

FC(F)(F)O[C@H]1CC[C@@H]1SCCOc1cccc2ocnc12: 0.000
FC(F)(F)O[C@H]1CC[C@H]1SCCOc1cccc2ocnc12: 0.030